One bond to hydrogen stretched or pressed, calculated positions (Å) and forces (eV/Å, ±0.009). Atoms in the order of the SMILES, hydrogens last

molecule,bond,relaxed length (Å),length (Å),"force on H, away from its neighbour (eV/Å)",energy above the relaxed shape (eV)
C[C@H]1C(=O)N[C@H]1OC(F)(F)F,C1–H14,1.088,0.958,6.436,0.369
C=C(CO/C=C\Oc1ccccc1)S(C)(=O)=O,C1–H19,1.081,1.296,-4.274,0.564

C[C@H]1C(=O)N[C@H]1OC(F)(F)F:

C1: at (-1.783, 1.082, 0.025); force (5.400, -0.526, -2.868)
C2: at (-0.788, 0.435, 0.964); force (0.109, -0.016, -0.081)
C3: at (-1.012, -1.055, 1.278); force (0.015, 0.024, 0.005)
O4: at (-1.870, -1.706, 1.800); force (-0.022, -0.024, 0.011)
N5: at (0.210, -1.382, 0.729); force (-0.010, 0.034, -0.003)
C6: at (0.565, -0.034, 0.379); force (0.009, -0.010, 0.008)
O7: at (0.638, 0.211, -1.029); force (-0.017, -0.007, 0.025)
C8: at (1.834, -0.033, -1.581); force (0.019, -0.010, -0.006)
F9: at (1.734, 0.111, -2.886); force (-0.001, 0.008, 0.001)
F10: at (2.270, -1.275, -1.321); force (-0.002, -0.003, 0.004)
F11: at (2.782, 0.798, -1.135); force (-0.001, 0.005, -0.003)
H12: at (-1.925, 0.482, -0.870); force (0.094, -0.002, -0.048)
H13: at (-1.447, 2.072, -0.275); force (0.079, -0.028, -0.047)
H14: at (-2.626, 1.166, 0.472); force (-5.664, 0.574, 3.003)
H15: at (-0.655, 1.017, 1.874); force (-0.008, -0.006, 0.009)
H16: at (0.720, -2.247, 0.668); force (0.006, -0.010, -0.006)
H17: at (1.469, 0.347, 0.848); force (-0.005, -0.002, -0.005)

C=C(CO/C=C\Oc1ccccc1)S(C)(=O)=O:

C1: at (-2.029, -1.375, -3.919); force (0.343, 2.451, -2.946)
C2: at (-1.209, -1.294, -2.875); force (-0.017, 0.148, -0.213)
C3: at (-1.203, -2.236, -1.716); force (-0.001, 0.007, 0.017)
O4: at (-1.477, -1.483, -0.537); force (0.002, -0.009, -0.011)
C5: at (-1.026, -2.060, 0.611); force (-0.001, -0.015, -0.027)
C6: at (-0.617, -1.318, 1.636); force (0.001, 0.005, 0.020)
O7: at (-0.670, 0.049, 1.576); force (0.014, 0.014, 0.007)
C8: at (0.386, 0.736, 2.128); force (-0.024, -0.007, -0.015)
C9: at (0.135, 2.055, 2.490); force (0.020, 0.021, 0.022)
C10: at (1.162, 2.822, 3.021); force (0.025, -0.054, -0.004)
C11: at (2.432, 2.276, 3.195); force (-0.047, 0.034, -0.013)
C12: at (2.668, 0.961, 2.822); force (0.020, -0.030, 0.001)
C13: at (1.650, 0.181, 2.280); force (-0.003, 0.001, 0.000)
S14: at (0.070, -0.060, -2.896); force (0.025, 0.040, -0.026)
C15: at (-0.479, 1.184, -1.773); force (0.006, -0.003, -0.003)
O16: at (1.242, -0.681, -2.348); force (0.003, -0.011, 0.004)
O17: at (0.102, 0.519, -4.208); force (0.045, 0.025, 0.026)
H18: at (-2.792, -2.139, -3.960); force (-0.034, 0.049, -0.132)
H19: at (-1.909, -0.554, -4.915); force (-0.349, -2.688, 3.305)
H20: at (-0.219, -2.700, -1.634); force (0.002, 0.004, -0.007)
H21: at (-1.964, -3.007, -1.858); force (-0.014, -0.019, 0.000)
H22: at (-1.055, -3.139, 0.682); force (-0.003, 0.003, -0.001)
H23: at (-0.303, -1.761, 2.571); force (0.002, -0.003, -0.003)
H24: at (-0.859, 2.455, 2.355); force (-0.012, 0.002, -0.005)
H25: at (0.969, 3.846, 3.305); force (-0.006, 0.024, 0.005)
H26: at (3.229, 2.875, 3.611); force (0.011, 0.007, 0.008)
H27: at (3.654, 0.532, 2.939); force (-0.004, 0.005, -0.003)
H28: at (1.843, -0.832, 1.958); force (0.003, -0.007, -0.003)
H29: at (0.307, 1.936, -1.775); force (0.001, -0.004, 0.001)
H30: at (-0.607, 0.748, -0.787); force (-0.003, 0.004, -0.001)
H31: at (-1.408, 1.601, -2.149); force (-0.006, 0.006, -0.006)